Reaction thermochemistry (calculated, gas phase, 298.15 K, machine-learned potential, ±0.03 eV)

reaction: heat of reaction (eV), Gibbs energy of reaction (eV)
- Fc1oncc1Cl + O[N+](=O)[O-] (nitric acid) = O=[N+]([O-])c1noc(F)c1Cl + O (water): -0.739, -0.684
- Fc1oncc1Cl + ClCl (chlorine) = Fc1onc(Cl)c1Cl + Cl (hydrogen chloride): -1.111, -1.090